# Calculated reaction enthalpies from bond strengths (gas phase, 298.15 K, bond dissociation enthalpies in kcal/mol, ±0.5 kcal/mol)

C#CC1CC=CC(=O)C1 + hydrogen fluoride (F) -> fluoroacetylene (C#CF) + O=C1C=CCCC1: ΔH 31.1 kcal/mol
  broken: C-C in C#CC1CC=CC(=O)C1 123.0, F-H in hydrogen fluoride (F) 136.3
  formed: C-F in fluoroacetylene (C#CF) 129.6, C-H in O=C1C=CCCC1 98.6